Calculated bond strengths (gas phase, 298.15 K, from a machine-learned potential, ±0.02 eV)

**COC(=O)c1ccc(S(C)(=O)=O)cc1S**

| bond | radicals formed | bond dissociation enthalpy (eV) |
| --- | --- | --- |
| C-S | COC(=O)c1ccc([S](=O)=O)cc1S + [CH3] (methyl radical) | 3.123 |
| C-S | COC(=O)c1cc[c]cc1S + C[S](=O)=O | 3.542 |
| S-H | COC(=O)c1ccc(S(C)(=O)=O)cc1[S] + [H] (hydrogen atom) | 3.675 |
| C-S | COC(=O)c1[c]cc(S(C)(=O)=O)cc1 + [SH] (sulfanyl radical) | 3.814 |
| C-O | [CH3] (methyl radical) + CS(=O)(=O)c1ccc(C([O])=O)c(S)c1 | 3.842 |
| C-H | [CH2]OC(=O)c1ccc(S(C)(=O)=O)cc1S + [H] (hydrogen atom) | 4.323 |
| C-O | C[O] (methoxy radical) + CS(=O)(=O)c1ccc([C]=O)c(S)c1 | 4.351 |
| C-H | [CH2]S(=O)(=O)c1ccc(C(=O)OC)c(S)c1 + [H] (hydrogen atom) | 4.527 |
| C-C | CO[C]=O + CS(=O)(=O)c1cc[c]c(S)c1 | 4.617 |
| C-H | COC(=O)c1[c]cc(S(C)(=O)=O)cc1S + [H] (hydrogen atom) | 4.902 |
| C-H | COC(=O)c1ccc(S(C)(=O)=O)[c]c1S + [H] (hydrogen atom) | 4.988 |
| C-H | COC(=O)c1c[c]c(S(C)(=O)=O)cc1S + [H] (hydrogen atom) | 5.001 |

**C=CCCC(C=C)C(F)F**

| bond | radicals formed | bond dissociation enthalpy (eV) |
| --- | --- | --- |
| C-C | [CH2]C=C (allyl radical) + [CH2]C(C=C)C(F)F | 3.304 |
| C-C | [CH2]CC=C + C=C[CH]C(F)F | 3.353 |
| C-C | C=C[CH]CCC=C + F[CH]F | 3.529 |
| C-H | C=CCC[C](C=C)C(F)F + [H] (hydrogen atom) | 3.698 |
| C-H | C=C[CH]CC(C=C)C(F)F + [H] (hydrogen atom) | 3.755 |
| C-H | C=CC[CH]C(C=C)C(F)F + [H] (hydrogen atom) | 4.348 |
| C-C | [CH]=C (vinyl radical) + [CH2]CC(C=C)C(F)F | 4.378 |
| C-C | C=CCC[CH]C(F)F + [CH]=C (vinyl radical) | 4.389 |
| C-H | C=CCCC(C=C)[C](F)F + [H] (hydrogen atom) | 4.415 |
| C-H | C=[C]CCC(C=C)C(F)F + [H] (hydrogen atom) | 4.705 |
| C-H | C=[C]C(CCC=C)C(F)F + [H] (hydrogen atom) | 4.723 |
| C-H | [CH]=CCCC(C=C)C(F)F + [H] (hydrogen atom) | 4.854 |
| C-H | [CH]=CC(CCC=C)C(F)F + [H] (hydrogen atom) | 4.857 |
| C-F | C=CCCC([CH]F)C=C + [F] (fluorine atom) | 5.273 |